## Isomers, calculated (gas phase, 298.15 K)

### C6H11NS2 (±0.19 kcal/mol)

| isomer | enthalpy above the lowest of these (kcal/mol) |
| --- | --- |
| C1C[C@@H]2CNS[C@H]2CS1 | 0.0 |
| C1C[C@@H]2CNS[C@@H]2CS1 | 1.0 |

### C10H18S (±0.5 kcal/mol)

| isomer | enthalpy above the lowest of these (kcal/mol) |
| --- | --- |
| C1CC[C@@H]2CCCC[C@H]2SC1 | 0.0 |
| C1CC[C@@H]2CCSCC[C@H]2C1 | 1.7 |
| C1CC(CSCC2CCC2)C1 | 44.8 |
| C#CCC[C@@H](CC(C)C)SC | 45.0 |

### C13H27N5O (±0.3 kcal/mol)

| isomer | enthalpy above the lowest of these (kcal/mol) |
| --- | --- |
| C[C@@H]1C[C@@H](NN)C[C@H]1[C@@H](N)C(=O)[C@@H]1NCCC[C@H]1N | 0.0 |
| C[C@@H]1C[C@@H](NN)C[C@@H]1[C@H](N)C(=O)[C@@H]1NCCC[C@H]1N | 1.1 |
| C[C@@H]1C[C@@H](NN)C[C@@H]1[C@H](N)C(=O)[C@H]1NCCC[C@H]1N | 1.2 |
| C[C@@H]1C[C@@H](NN)C[C@@H]1[C@H](N)C(=O)[C@H]1NCCC[C@@H]1N | 2.7 |

### C6H8ClN (±0.4 kcal/mol)

| isomer | enthalpy above the lowest of these (kcal/mol) |
| --- | --- |
| C/C(=C\CCl)CC#N | 0.0 |
| C/C(=C\CC#N)CCl | 0.2 |
| N/C=C/C=C/C=C\Cl | 13.1 |
| C#CCC(=N)CCCl | 30.7 |